## Enthalpies of homolysis of CS(=O)(=O)c1cc(Cl)ccc1C=O (computed, gas phase, 298.15 K, from a machine-learned potential, ±2 kJ/mol)

bond,radicals formed,enthalpy of homolysis (kJ/mol)
C-H,CS(=O)(=O)c1[c]c(Cl)ccc1C=O + [H],485
C-H,CS(=O)(=O)c1cc(Cl)[c]cc1C=O + [H],481
C-H,CS(=O)(=O)c1cc(Cl)c[c]c1C=O + [H],480
C-H,[CH2]S(=O)(=O)c1cc(Cl)ccc1C=O + [H],436
C-C,CS(=O)(=O)c1[c]ccc(Cl)c1 + [CH]=O,405
C-Cl,CS(=O)(=O)c1c[c]ccc1C=O + [Cl],403
C-H,CS(=O)(=O)c1cc(Cl)ccc1[C]=O + [H],378
C-S,C[S](=O)=O + O=Cc1[c]cc(Cl)cc1,328
C-S,[CH3] + O=Cc1ccc(Cl)cc1[S](=O)=O,304